Computed conformers (gas phase, atoms numbered as in the SMILES, hydrogens last, from a machine-learned potential, ±0.004 eV):

CC[C@]1(Cn2cnnc2)C[C@@H](C)C[C@H]1C(C)=O:

| conformer | shape | relative energy (eV) |
| --- | --- | --- |
| 1 | C1-C2-C3-C4 60°; C2-C3-C4-N5 68°; C3-C4-N5-C6 -77°; C13-C14-C15-C16 -91° | 0.000 |
| 2 | C1-C2-C3-C4 55°; C2-C3-C4-N5 171°; C3-C4-N5-C6 81°; C13-C14-C15-C16 -32° | 0.000 |
| 3 | C1-C2-C3-C4 178°; C2-C3-C4-N5 173°; C3-C4-N5-C6 -95°; C13-C14-C15-C16 -29° | 0.005 |
| 4 | C1-C2-C3-C4 -63°; C2-C3-C4-N5 -59°; C3-C4-N5-C6 -87°; C13-C14-C15-C16 -134° | 0.050 |

CC[C@]1(F)[C@H](N(C)C)SCO[C@@H]2CCN[C@@H]3CCC[C@@]321:

| conformer | shape | relative energy (eV) |
| --- | --- | --- |
| 1 | C1-C2-C3-F4 54°; C3-C5-N6-C7 -95° | 0.000 |
| 2 | C1-C2-C3-F4 51°; C3-C5-N6-C7 139° | 0.105 |
| 3 | C1-C2-C3-F4 62°; C3-C5-N6-C7 -96° | 0.114 |
| 4 | C1-C2-C3-F4 30°; C3-C5-N6-C7 141° | 0.131 |
| 5 | C1-C2-C3-F4 -30°; C3-C5-N6-C7 172° | 0.146 |

CC[C@]1(F)CNc2nscc2C1:

| conformer | shape | relative energy (eV) |
| --- | --- | --- |
| 1 | C1-C2-C3-F4 65° | 0.000 |
| 2 | C1-C2-C3-F4 -60° | 0.023 |
| 3 | C1-C2-C3-F4 -62° | 0.057 |
| 4 | C1-C2-C3-F4 57° | 0.065 |
| 5 | C1-C2-C3-F4 174° | 0.093 |

CC[C@]1(F)S[C@H](F)[C@H](N(B(O)O)c2ccc(C)nn2)[C@@H]1SC:

| conformer | shape | relative energy (eV) |
| --- | --- | --- |
| 1 | C1-C2-C3-F4 -58°; C6-C8-N9-B10 170°; C8-N9-B10-O11 -178°; N9-B10-O11-H30 177°; N9-B10-O12-H31 -178° | 0.000 |
| 2 | C1-C2-C3-F4 -56°; C6-C8-N9-B10 41°; C8-N9-B10-O11 4°; N9-B10-O11-H30 -171°; N9-B10-O12-H31 -170° | 0.007 |
| 3 | C1-C2-C3-F4 55°; C6-C8-N9-B10 -65°; C8-N9-B10-O11 156°; N9-B10-O11-H30 -11°; N9-B10-O12-H31 176° | 0.033 |
| 4 | C1-C2-C3-F4 167°; C6-C8-N9-B10 31°; C8-N9-B10-O11 -39°; N9-B10-O11-H30 -18°; N9-B10-O12-H31 -13° | 0.059 |